# Acidities (computed, isolated molecules, 298.15 K, machine-learned potential, ±0.4 kcal/mol)

## COC1NC1(N)F

ion formed	atom	deprotonation enthalpy (kcal/mol)
COC1[N-]C1(N)F	N	362.8
COC1NC1([NH-])F	N	372.3

## C=Cc1ccc(N)s1

ion formed	atom	deprotonation enthalpy (kcal/mol)
C=Cc1ccc([NH-])s1	N	352.2